Calculated conformers of OC[C@@H]1CC[C@@H]2CCCCCN[C@@H]2OC1 (isolated molecules, atoms numbered as in the SMILES, hydrogens last, ±0.4 kJ/mol)

{"conformer": "1", "shape": "H16-O1-C2-C3 46°; O1-C2-C3-C4 57°; hydrogen bond O1-H···O14 2.02 Å", "delta_e_kj_per_mol": 0.0}
{"conformer": "2", "shape": "H16-O1-C2-C3 171°; O1-C2-C3-C4 -66°", "delta_e_kj_per_mol": 3.8}
{"conformer": "3", "shape": "H16-O1-C2-C3 -65°; O1-C2-C3-C4 -62°", "delta_e_kj_per_mol": 4.8}
{"conformer": "4", "shape": "H16-O1-C2-C3 179°; O1-C2-C3-C4 -172°", "delta_e_kj_per_mol": 5.6}
{"conformer": "5", "shape": "H16-O1-C2-C3 78°; O1-C2-C3-C4 -65°", "delta_e_kj_per_mol": 5.6}